# Conformers (calculated, gas phase, atoms numbered as in the SMILES, hydrogens last, ±0.1 kcal/mol)

## CC(=O)[C@H](O)Cc1ccc(C)cc1

conformer	shape	energy above the lowest (kcal/mol)
1	C1-C2-C4-O5 -179°; C2-C4-O5-H18 1°; C2-C4-C6-C7 53°; C4-C6-C7-C8 65°; hydrogen bond O5-H···O3 1.97 Å	0.00
2	C1-C2-C4-O5 -173°; C2-C4-O5-H18 -4°; C2-C4-C6-C7 -72°; C4-C6-C7-C8 -62°; hydrogen bond O5-H···O3 1.96 Å	0.51
3	C1-C2-C4-O5 -151°; C2-C4-O5-H18 -23°; C2-C4-C6-C7 -64°; C4-C6-C7-C8 -72°; hydrogen bond O5-H···O3 2.06 Å	0.56
4	C1-C2-C4-O5 4°; C2-C4-O5-H18 -81°; C2-C4-C6-C7 68°; C4-C6-C7-C8 90°	1.33

## CC(=O)[C@H](O)Cc1ccc(N)cc1

conformer	shape	energy above the lowest (kcal/mol)
1	C1-C2-C4-O5 -180°; C2-C4-O5-H18 1°; C2-C4-C6-C7 53°; C4-C6-C7-C8 -113°; C9-C10-N11-H23 156°; hydrogen bond O5-H···O3 1.97 Å	0.00
2	C1-C2-C4-O5 -150°; C2-C4-O5-H18 -25°; C2-C4-C6-C7 -63°; C4-C6-C7-C8 -74°; C9-C10-N11-H23 -28°; hydrogen bond O5-H···O3 2.07 Å	0.55
3	C1-C2-C4-O5 -159°; C2-C4-O5-H18 -16°; C2-C4-C6-C7 -70°; C4-C6-C7-C8 -66°; C9-C10-N11-H23 157°; hydrogen bond O5-H···O3 2.00 Å	0.69

## CC(=O)[C@H](O)Cc1ccccc1

conformer	shape	energy above the lowest (kcal/mol)
1	C1-C2-C4-O5 -179°; C2-C4-O5-H17 1°; C2-C4-C6-C7 53°; C4-C6-C7-C8 -114°; hydrogen bond O5-H···O3 1.97 Å	0.00
2	C1-C2-C4-O5 -151°; C2-C4-O5-H17 -24°; C2-C4-C6-C7 -63°; C4-C6-C7-C8 -73°; hydrogen bond O5-H···O3 2.06 Å	0.58
3	C1-C2-C4-O5 -164°; C2-C4-O5-H17 -12°; C2-C4-C6-C7 -70°; C4-C6-C7-C8 -62°; hydrogen bond O5-H···O3 1.97 Å	0.64

## CC(=O)C[C@H](O)C(C)(C)C

conformer	shape	energy above the lowest (kcal/mol)
1	C1-C2-C4-C5 -168°; C2-C4-C5-O6 -61°; C4-C5-O6-H17 61°; C4-C5-C7-C8 62°; hydrogen bond O6-H···O3 2.03 Å	0.00
2	C1-C2-C4-C5 148°; C2-C4-C5-O6 54°; C4-C5-O6-H17 -41°; C4-C5-C7-C8 62°; hydrogen bond O6-H···O3 1.91 Å	2.24
3	C1-C2-C4-C5 111°; C2-C4-C5-O6 -63°; C4-C5-O6-H17 164°; C4-C5-C7-C8 56°	2.37